# Bond dissociation enthalpy by substituent (calculated, isolated molecules, 298.15 K, from a machine-learned potential, ±2 kJ/mol)

| substituent | molecule | product | bond dissociation enthalpy (kJ/mol) |
| --- | --- | --- | --- |
| cyclopropyl | CC(CCc1ccccc1)C1CC1 | [CH2]C(CCc1ccccc1)C1CC1 + [H] | 425 |
| acetamido | CC(=O)NC(C)CCc1ccccc1 | [CH2]C(CCc1ccccc1)NC(C)=O + [H] | 426 |
| trifluoromethyl | CC(CCc1ccccc1)C(F)(F)F | [CH2]C(CCc1ccccc1)C(F)(F)F + [H] | 428 |
| nitrooxy | CC(CCc1ccccc1)O[N+](=O)[O-] | [CH2]C(CCc1ccccc1)O[N+](=O)[O-] + [H] | 430 |
| methylsulfonyloxy | CC(CCc1ccccc1)OS(C)(=O)=O | [CH2]C(CCc1ccccc1)OS(C)(=O)=O + [H] | 432 |